# Interaction energies, calculated (isolated molecules, molecules kept rigid in the shapes that they have in contact, zero with the same shapes far apart, ±0.004 eV)

## Oc1ccccc1 and CSSC, H···S

| distance (Å) | energy (eV) |
| --- | --- |
| 2.08 | -0.131 |
| 2.28 | -0.239 |
| 2.48 | -0.263 |
| 2.68 | -0.249 |
| 2.88 | -0.220 |
| 3.18 | -0.172 |
| 3.48 | -0.130 |
| 3.98 | -0.081 |
| 4.48 | -0.052 |
| 5.48 | -0.025 |
| 6.48 | -0.013 |
| 8.48 | -0.005 |

## C#C[Si](C)(C)C and CF, Si···F

| distance (Å) | energy (eV) |
| --- | --- |
| 3.44 | -0.059 |
| 3.64 | -0.107 |
| 3.84 | -0.119 |
| 4.04 | -0.112 |
| 4.24 | -0.099 |
| 4.54 | -0.077 |
| 4.84 | -0.057 |
| 5.34 | -0.034 |
| 5.84 | -0.021 |
| 6.84 | -0.009 |
| 7.84 | -0.004 |
| 9.84 | -0.001 |

## CSCC=C=O and CC=O, S···C

| distance (Å) | energy (eV) |
| --- | --- |
| 2.88 | -0.116 |
| 3.08 | -0.205 |
| 3.28 | -0.225 |
| 3.48 | -0.213 |
| 3.68 | -0.188 |
| 3.98 | -0.145 |
| 4.28 | -0.108 |
| 4.78 | -0.066 |
| 5.28 | -0.040 |
| 6.28 | -0.016 |
| 7.28 | -0.008 |
| 9.28 | -0.003 |

## NCC(=O)Br and c1ccccc1, Br···C

| distance (Å) | energy (eV) |
| --- | --- |
| 3.39 | -0.144 |
| 3.59 | -0.235 |
| 3.79 | -0.257 |
| 3.99 | -0.244 |
| 4.19 | -0.217 |
| 4.49 | -0.172 |
| 4.79 | -0.132 |
| 5.29 | -0.083 |
| 5.79 | -0.053 |
| 6.79 | -0.023 |
| 7.79 | -0.011 |
| 9.79 | -0.004 |